## Conformers, calculated (gas phase, atoms numbered as in the SMILES, hydrogens last, from a machine-learned potential, ±0.4 kJ/mol)

### NS(=O)(=O)[C@@H]1CCC[C@H]2OCc3ncncc3[C@@H]12

{"conformer": "1", "shape": "H19-N1-S2-O3 2°; N1-S2-C5-C6 -158°; S2 on C5 equatorial; O10 on C9 axial; C17 on C18 equatorial", "energy_above_the_lowest_kj_per_mol": 0.0}
{"conformer": "2", "shape": "H19-N1-S2-O3 -9°; N1-S2-C5-C6 -49°; S2 on C5 equatorial; O10 on C9 axial; C17 on C18 equatorial", "energy_above_the_lowest_kj_per_mol": 3.2}
{"conformer": "3", "shape": "H19-N1-S2-O3 136°; N1-S2-C5-C6 69°; S2 on C5 equatorial; O10 on C9 axial; C17 on C18 equatorial", "energy_above_the_lowest_kj_per_mol": 8.3}
{"conformer": "4", "shape": "H19-N1-S2-O3 1°; N1-S2-C5-C6 -169°; S2 on C5 axial; O10 on C9 equatorial; C17 on C18 axial", "energy_above_the_lowest_kj_per_mol": 15.5}
{"conformer": "5", "shape": "H19-N1-S2-O3 4°; N1-S2-C5-C6 -59°; S2 on C5 axial; O10 on C9 equatorial; C17 on C18 axial", "energy_above_the_lowest_kj_per_mol": 17.3}

### NS(=O)(=O)[C@@H]1CCC[C@H]2OCc3ncncc3[C@H]12

{"conformer": "1", "shape": "H19-N1-S2-O3 -121°; N1-S2-C5-C6 -155°; S2 on C5 axial; O10 on C9 equatorial; C17 on C18 equatorial", "energy_above_the_lowest_kj_per_mol": 0.0}
{"conformer": "2", "shape": "H19-N1-S2-O3 128°; N1-S2-C5-C6 -59°; S2 on C5 axial; O10 on C9 equatorial; C17 on C18 equatorial", "energy_above_the_lowest_kj_per_mol": 2.3}
{"conformer": "3", "shape": "H19-N1-S2-O3 127°; N1-S2-C5-C6 85°; S2 on C5 axial; O10 on C9 equatorial; C17 on C18 equatorial", "energy_above_the_lowest_kj_per_mol": 10.6}
{"conformer": "4", "shape": "H19-N1-S2-O3 139°; N1-S2-C5-C6 -157°", "energy_above_the_lowest_kj_per_mol": 17.9}

### NS(=O)(=O)[C@@H]1CCCC[C@@]1(COc1nnns1)OCN1CCCC1

{"conformer": "1", "shape": "H25-N1-S2-O3 -134°; N1-S2-C5-C6 -155°; C9-C10-C11-O12 55°; C10-C11-O12-C13 155°; C11-O12-C13-N14 7°; S2 on C5 axial; C11 on C10 equatorial; O18 on C10 axial", "energy_above_the_lowest_kj_per_mol": 0.0}
{"conformer": "2", "shape": "H25-N1-S2-O3 132°; N1-S2-C5-C6 -60°; C9-C10-C11-O12 -179°; C10-C11-O12-C13 -159°; C11-O12-C13-N14 175°; S2 on C5 axial; C11 on C10 equatorial; O18 on C10 axial", "energy_above_the_lowest_kj_per_mol": 2.0}
{"conformer": "3", "shape": "H25-N1-S2-O3 124°; N1-S2-C5-C6 -52°; C9-C10-C11-O12 66°; C10-C11-O12-C13 176°; C11-O12-C13-N14 -1°; S2 on C5 axial; C11 on C10 equatorial; O18 on C10 axial", "energy_above_the_lowest_kj_per_mol": 9.8}
{"conformer": "4", "shape": "H25-N1-S2-O3 125°; N1-S2-C5-C6 -56°; C9-C10-C11-O12 36°; C10-C11-O12-C13 179°; C11-O12-C13-N14 179°; S2 on C5 equatorial; C11 on C10 axial; O18 on C10 equatorial", "energy_above_the_lowest_kj_per_mol": 19.4}
{"conformer": "5", "shape": "H25-N1-S2-O3 -2°; N1-S2-C5-C6 -52°; C9-C10-C11-O12 -46°; C10-C11-O12-C13 -161°; C11-O12-C13-N14 -10°; S2 on C5 axial; C11 on C10 equatorial; O18 on C10 axial", "energy_above_the_lowest_kj_per_mol": 19.9}

### NS(=O)(=O)[C@@H]1CCCC[C@]1(COc1nnns1)OCN1CCCC1

{"conformer": "1", "shape": "H25-N1-S2-O3 35°; N1-S2-C5-C6 54°; C9-C10-C11-O12 -41°; C10-C11-O12-C13 104°; C11-O12-C13-N14 -4°; S2 on C5 equatorial; C11 on C10 equatorial; O18 on C10 axial; hydrogen bond N1-H···O18 2.18 Å", "energy_above_the_lowest_kj_per_mol": 0.0}
{"conformer": "2", "shape": "H25-N1-S2-O3 36°; N1-S2-C5-C6 38°; C9-C10-C11-O12 70°; C10-C11-O12-C13 176°; C11-O12-C13-N14 7°; S2 on C5 equatorial; C11 on C10 equatorial; O18 on C10 axial; hydrogen bond N1-H···N20 1.88 Å", "energy_above_the_lowest_kj_per_mol": 0.5}
{"conformer": "3", "shape": "H25-N1-S2-O3 -127°; N1-S2-C5-C6 -67°; C9-C10-C11-O12 69°; C10-C11-O12-C13 172°; C11-O12-C13-N14 5°; S2 on C5 equatorial; C11 on C10 equatorial; O18 on C10 axial", "energy_above_the_lowest_kj_per_mol": 6.1}
{"conformer": "4", "shape": "H25-N1-S2-O3 -100°; N1-S2-C5-C6 166°; C9-C10-C11-O12 77°; C10-C11-O12-C13 164°; C11-O12-C13-N14 5°; S2 on C5 equatorial; C11 on C10 equatorial; O18 on C10 axial; hydrogen bond N1-H···N20 2.15 Å", "energy_above_the_lowest_kj_per_mol": 12.3}
{"conformer": "5", "shape": "H25-N1-S2-O3 -141°; N1-S2-C5-C6 -154°; C9-C10-C11-O12 -47°; C10-C11-O12-C13 101°; C11-O12-C13-N14 0°; S2 on C5 equatorial; C11 on C10 equatorial; O18 on C10 axial", "energy_above_the_lowest_kj_per_mol": 16.3}

### NS(=O)(=O)[C@@H]1CCCC[C@@H]1Oc1ccccc1

{"conformer": "1", "shape": "H18-N1-S2-O3 169°; N1-S2-C5-C6 52°; C9-C10-O11-C12 83°; C10-O11-C12-C13 -115°; S2 on C5 equatorial; O11 on C10 axial", "energy_above_the_lowest_kj_per_mol": 0.0}
{"conformer": "2", "shape": "H18-N1-S2-O3 -160°; N1-S2-C5-C6 49°; C9-C10-O11-C12 70°; C10-O11-C12-C13 44°; S2 on C5 equatorial; O11 on C10 axial", "energy_above_the_lowest_kj_per_mol": 5.6}
{"conformer": "3", "shape": "H18-N1-S2-O3 -175°; N1-S2-C5-C6 -168°; C9-C10-O11-C12 158°; C10-O11-C12-C13 -2°; S2 on C5 axial; O11 on C10 equatorial", "energy_above_the_lowest_kj_per_mol": 10.0}
{"conformer": "4", "shape": "H18-N1-S2-O3 16°; N1-S2-C5-C6 165°; C9-C10-O11-C12 114°; C10-O11-C12-C13 -39°; S2 on C5 equatorial; O11 on C10 axial", "energy_above_the_lowest_kj_per_mol": 11.8}
{"conformer": "5", "shape": "H18-N1-S2-O3 -171°; N1-S2-C5-C6 -166°; C9-C10-O11-C12 77°; C10-O11-C12-C13 5°; S2 on C5 axial; O11 on C10 equatorial", "energy_above_the_lowest_kj_per_mol": 12.5}

### NS(=O)(=O)[C@@H]1CCCC[C@H]1Oc1ccccc1

{"conformer": "1", "shape": "H18-N1-S2-O3 -169°; N1-S2-C5-C6 -164°; C9-C10-O11-C12 -82°; C10-O11-C12-C13 -64°; S2 on C5 equatorial; O11 on C10 equatorial", "energy_above_the_lowest_kj_per_mol": 0.0}
{"conformer": "2", "shape": "H18-N1-S2-O3 -94°; N1-S2-C5-C6 -160°; C9-C10-O11-C12 -77°; C10-O11-C12-C13 170°; S2 on C5 equatorial; O11 on C10 equatorial", "energy_above_the_lowest_kj_per_mol": 5.1}
{"conformer": "3", "shape": "H18-N1-S2-O3 2°; N1-S2-C5-C6 -61°; C9-C10-O11-C12 -162°; C10-O11-C12-C13 4°; S2 on C5 axial; O11 on C10 axial", "energy_above_the_lowest_kj_per_mol": 7.2}
{"conformer": "4", "shape": "H18-N1-S2-O3 -136°; N1-S2-C5-C6 -168°; C9-C10-O11-C12 -162°; C10-O11-C12-C13 5°; S2 on C5 axial; O11 on C10 axial", "energy_above_the_lowest_kj_per_mol": 8.5}